**Calculated vibrations of C=C[C@@H]1[C@@H](O)[C@]2(Br)CCCC[C@@]12CCCc1nccnn1, C16H22BrN3O (isolated molecules, harmonic)**

Harmonic vibrations (cm^-1): 28, 46, 46, 77, 89, 108, 124, 151, 152, 164, 200, 215, 225, 239, 259, 298, 309, 350, 352, 366, 379, 388, 396, 402, 449, 499, 517, 525, 533, 559, 607, 621, 650, 655, 674, 763, 796, 805, 817, 833, 843, 851, 875, 894, 917, 936, 940, 940, 965, 999, 1004, 1007, 1023, 1030, 1036, 1053, 1068, 1072, 1081, 1089, 1105, 1112, 1131, 1142, 1158, 1168, 1181, 1197, 1216, 1225, 1233, 1252, 1281, 1289, 1293, 1297, 1302, 1325, 1337, 1344, 1356, 1364, 1371, 1374, 1384, 1395, 1403, 1415, 1456, 1459, 1468, 1483, 1487, 1494, 1500, 1506, 1512, 1521, 1571, 1599, 1685, 3040, 3049, 3051, 3055, 3059, 3062, 3066, 3072, 3079, 3091, 3097, 3098, 3108, 3113, 3121, 3123, 3138, 3146, 3176, 3207, 3234, 3766
Zero-point energy: 954.8 kJ/mol
Entropy at 298.15 K (vibrations below 60 cm^-1 counted as 60): 598.0 J/(mol K)
Rotational constants (GHz): 0.526, 0.156, 0.137